Torsional profiles of CC(=O)/N=C/S, calculated (isolated molecules, the rest relaxed at each angle, atoms numbered as in the SMILES, hydrogens last, from a machine-learned potential, ±0.1 kcal/mol):

C1-C2-N4-C5 angle (degrees),energy (kcal/mol)
-150,0.0
-120,0.8
-90,2.1
-60,3.2
-30,4.5
0,4.9
30,4.5
60,3.2
90,2.1
120,0.8
150,0.0
180,0.3